# Computed bonds broken and formed (gas phase, 298.15 K, bond dissociation enthalpies in kcal/mol, ±0.5 kcal/mol)

C#CCC(=N)OCCO + hydrogen bromide (Br) → OCBr + C#CCC(=N)OC: ΔH 7.6 kcal/mol
  broken: C-C in C#CCC(=N)OCCO 88.4, Br-H in hydrogen bromide (Br) 87.2
  formed: C-Br in OCBr 68.7, C-H in C#CCC(=N)OC 99.3